Geometry and vibrations (computed, gas phase, Å, at the energy minimum)

C=CCN[C@H](C(=O)O)C(F)(F)F, C6H8F3NO2:

Harmonic vibrations (cm^-1): 34, 48, 60, 78, 111, 153, 171, 232, 306, 340, 357, 376, 454, 484, 539, 543, 596, 659, 669, 689, 765, 800, 904, 925, 951, 957, 972, 1025, 1087, 1142, 1167, 1196, 1202, 1230, 1291, 1296, 1306, 1315, 1366, 1392, 1407, 1462, 1506, 1529, 1696, 1820, 2981, 3084, 3102, 3142, 3167, 3238, 3532, 3759
Zero-point energy: 92.4 kcal/mol
Entropy at 298.15 K (vibrations below 60 cm^-1 counted as 60): 461.9 J/(mol K)
Rotational constants (GHz): 1.166, 0.706, 0.586

20
C6H8F3NO2
C 2.08 1.95 0.27
C 1.42 1.23 1.18
C -0.07 1.12 1.22
N -0.48 -0.28 1.08
C -0.29 -0.79 -0.25
C -1.30 -0.22 -1.25
O -2.40 0.15 -0.95
O -0.80 -0.16 -2.49
C -0.39 -2.31 -0.21
F -1.54 -2.71 0.34
F 0.61 -2.84 0.49
F -0.34 -2.83 -1.45
H 1.56 2.50 -0.50
H 3.16 2.01 0.28
H 1.96 0.67 1.93
H -0.43 1.46 2.19
H -0.51 1.77 0.45
H -1.46 -0.37 1.33
H 0.72 -0.56 -0.59
H -1.50 0.19 -3.06

C=CCN[C@H](C(=O)O)[C@H]1CO1, C7H11NO3:

Harmonic vibrations (cm^-1): 42, 61, 66, 101, 123, 155, 188, 241, 306, 340, 385, 453, 504, 574, 624, 696, 715, 800, 852, 862, 880, 923, 945, 946, 960, 1010, 1022, 1059, 1095, 1134, 1148, 1162, 1177, 1201, 1228, 1259, 1292, 1299, 1325, 1338, 1393, 1425, 1454, 1460, 1492, 1510, 1538, 1696, 1846, 2984, 3029, 3041, 3127, 3135, 3158, 3169, 3227, 3251, 3512, 3530
Zero-point energy: 113.6 kcal/mol
Entropy at 298.15 K (vibrations below 60 cm^-1 counted as 60): 445.9 J/(mol K)
Rotational constants (GHz): 1.468, 0.747, 0.560

22
C7H11NO3
C -0.34 -2.70 -1.93
C 0.73 -1.91 -2.03
C 1.00 -0.71 -1.18
N -0.10 -0.38 -0.29
C 0.20 0.74 0.58
C 0.96 0.26 1.82
O 1.61 0.99 2.52
O 0.81 -1.05 2.07
C -1.09 1.37 1.05
C -1.20 2.81 1.20
O -1.76 2.15 0.05
H -0.47 -3.54 -2.58
H -1.10 -2.52 -1.18
H 1.47 -2.12 -2.79
H 1.89 -0.90 -0.57
H 1.26 0.14 -1.83
H -0.92 -0.16 -0.84
H 0.80 1.52 0.10
H 0.27 -1.39 1.32
H -1.75 0.73 1.62
H -0.34 3.43 1.00
H -1.93 3.22 1.89

C=CCN[C@H](C(=O)O)c1cccs1, C9H11NO2S:

Harmonic vibrations (cm^-1): 28, 42, 48, 68, 95, 105, 171, 193, 272, 334, 384, 397, 428, 468, 515, 539, 592, 639, 641, 671, 695, 713, 753, 766, 817, 842, 877, 911, 916, 942, 949, 978, 1021, 1053, 1061, 1099, 1156, 1161, 1187, 1230, 1241, 1295, 1316, 1320, 1336, 1366, 1397, 1404, 1458, 1475, 1488, 1502, 1584, 1688, 1810, 2939, 3047, 3097, 3135, 3145, 3207, 3223, 3232, 3252, 3532, 3770
Zero-point energy: 118.7 kcal/mol
Entropy at 298.15 K (vibrations below 60 cm^-1 counted as 60): 479.8 J/(mol K)
Rotational constants (GHz): 0.810, 0.610, 0.455

24
C9H11NO2S
C 2.09 -1.98 1.08
C 2.49 -0.73 0.86
C 1.68 0.48 1.23
N 1.16 1.22 0.08
C 0.28 0.44 -0.77
C 0.22 1.11 -2.13
O 1.02 1.92 -2.52
O -0.79 0.66 -2.88
C -1.06 0.27 -0.12
C -1.87 -0.83 -0.13
C -3.09 -0.62 0.57
C -3.17 0.64 1.09
S -1.77 1.57 0.75
H 2.69 -2.83 0.79
H 1.15 -2.19 1.58
H 3.44 -0.55 0.35
H 0.84 0.18 1.85
H 2.28 1.17 1.81
H 1.90 1.61 -0.49
H 0.66 -0.57 -0.98
H -0.72 1.10 -3.73
H -1.60 -1.75 -0.63
H -3.86 -1.36 0.68
H -3.97 1.06 1.68

C=CCN[C@H](CO)C(=O)O, C6H11NO3:

Harmonic vibrations (cm^-1): 38, 70, 76, 119, 152, 235, 245, 271, 357, 393, 409, 469, 553, 593, 597, 674, 737, 783, 835, 909, 927, 954, 962, 1020, 1036, 1056, 1086, 1116, 1155, 1187, 1225, 1247, 1275, 1318, 1322, 1358, 1368, 1388, 1438, 1462, 1473, 1483, 1502, 1518, 1693, 1816, 2974, 3048, 3061, 3097, 3101, 3140, 3148, 3240, 3461, 3509, 3723
Zero-point energy: 110.7 kcal/mol
Entropy at 298.15 K (vibrations below 60 cm^-1 counted as 60): 426.6 J/(mol K)
Rotational constants (GHz): 1.862, 0.895, 0.678

21
C6H11NO3
C -1.15 2.36 1.13
C -0.40 2.12 0.06
C -0.82 1.19 -1.05
N 0.03 0.01 -1.21
C 0.12 -0.85 -0.03
C 1.41 -0.67 0.77
O 1.41 -1.39 1.98
C -0.03 -2.32 -0.45
O 0.21 -3.24 0.29
O -0.45 -2.49 -1.70
H -0.81 3.03 1.91
H -2.12 1.91 1.25
H 0.57 2.59 -0.04
H -1.84 0.85 -0.87
H -0.82 1.72 -2.00
H 0.96 0.28 -1.51
H -0.71 -0.63 0.64
H 2.27 -0.96 0.13
H 1.52 0.38 1.02
H 1.15 -2.29 1.75
H -0.50 -1.58 -2.06

C=CCN[C@H](NC(C)=O)C(=O)O, C7H12N2O3:

Harmonic vibrations (cm^-1): 32, 53, 64, 86, 104, 115, 133, 220, 250, 287, 308, 345, 399, 470, 490, 505, 516, 607, 643, 664, 684, 775, 811, 911, 925, 934, 951, 974, 1009, 1014, 1024, 1066, 1100, 1129, 1165, 1198, 1258, 1269, 1299, 1312, 1342, 1376, 1388, 1412, 1459, 1474, 1479, 1487, 1502, 1525, 1550, 1688, 1695, 1829, 2985, 3000, 3062, 3081, 3143, 3146, 3156, 3156, 3238, 3305, 3520, 3638
Zero-point energy: 124.0 kcal/mol
Entropy at 298.15 K (vibrations below 60 cm^-1 counted as 60): 475.4 J/(mol K)
Rotational constants (GHz): 0.973, 0.807, 0.511

24
C7H12N2O3
C -1.06 -2.74 -0.22
C -0.36 -2.25 0.80
C -0.91 -1.28 1.80
N -0.17 -0.02 1.78
C -0.37 0.76 0.60
N 0.84 0.69 -0.22
C 0.85 0.96 -1.54
C 2.09 0.59 -2.31
O -0.12 1.49 -2.08
C -0.70 2.22 0.97
O -0.82 2.57 2.11
O -0.87 3.04 -0.06
H -0.63 -3.44 -0.92
H -2.10 -2.46 -0.37
H 0.68 -2.53 0.94
H -1.98 -1.13 1.60
H -0.82 -1.69 2.80
H -0.39 0.56 2.58
H -1.19 0.39 -0.02
H 1.62 0.23 0.22
H 2.44 1.47 -2.83
H 1.81 -0.15 -3.05
H 2.88 0.20 -1.68
H -0.73 2.55 -0.90

C=CN[C@H](B(O)O)C(=O)O, C4H8BNO4:

Harmonic vibrations (cm^-1): 41, 64, 85, 128, 165, 186, 275, 302, 352, 444, 498, 529, 569, 588, 624, 649, 673, 695, 705, 712, 827, 864, 951, 997, 1021, 1041, 1060, 1082, 1180, 1200, 1242, 1299, 1340, 1369, 1406, 1466, 1476, 1498, 1690, 1804, 2993, 3168, 3187, 3263, 3579, 3774, 3774, 3855
Zero-point energy: 86.8 kcal/mol
Entropy at 298.15 K (vibrations below 60 cm^-1 counted as 60): 423.5 J/(mol K)
Rotational constants (GHz): 1.576, 1.134, 0.821

18
C4H8BNO4
C -2.12 1.08 0.74
C -0.91 1.48 1.14
N 0.30 0.95 0.74
C 0.32 0.10 -0.44
B -0.10 -1.40 -0.04
O -0.58 -2.23 -0.99
O 0.04 -1.80 1.25
C 1.71 0.14 -1.02
O 2.63 0.76 -0.56
O 1.81 -0.59 -2.14
H -2.28 0.31 -0.00
H -3.00 1.53 1.18
H -0.81 2.25 1.89
H 1.09 1.58 0.78
H -0.35 0.46 -1.22
H -0.79 -3.09 -0.64
H 0.32 -1.06 1.79
H 2.72 -0.50 -2.45